**Reaction thermochemistry (computed, isolated molecules, 298.15 K, from a machine-learned potential, ±0.04 eV)**

{"reaction": "CC(=O)Nc1nc2ccc(C=O)cc2[nH]1 + OO (hydrogen peroxide) = CC(=O)Nc1nc2ccc(C(=O)O)cc2[nH]1 + O (water)", "type": "oxidation of the C(=O)-H group with hydrogen peroxide", "delta_h_ev": -3.763}
{"reaction": "CC(C)c1ccc2c(C(=O)O)c[nH]c2c1 + ClCl (chlorine) = CC(C)c1ccc2c(C(=O)O)c[nH]c2c1Cl + Cl (hydrogen chloride)", "type": "chlorination of the aromatic ring", "delta_h_ev": -1.299}
{"reaction": "NCc1cccc(CCF)c1 + O[N+](=O)[O-] (nitric acid) = NCc1cc(CCF)cc([N+](=O)[O-])c1 + O (water)", "type": "nitration of the aromatic ring with nitric acid", "delta_h_ev": -1.338}